# Heats of reaction, computed (isolated molecules, 298.15 K, from a machine-learned potential, ±3 kJ/mol)

reaction: heat of reaction (kJ/mol)
N#CCS(=O)(=O)NCF + methane, C ⇌ hydrogen cyanide, C#N + CCS(=O)(=O)NCF: 11
N#CCS(=O)(=O)NCF + chlorine, ClCl ⇌ N#CC(Cl)S(=O)(=O)NCF + hydrogen chloride, Cl: -78
N#CCS(=O)(=O)NCF + chlorine, ClCl ⇌ N#CCS(=O)(=O)NC(F)Cl + hydrogen chloride, Cl: -112
N#CCS(=O)(=O)NCF + water, O ⇌ NC(=O)CS(=O)(=O)NCF: -93
N#CCS(=O)(=O)NCF + methane, C ⇌ acetonitrile, CC#N + CS(=O)(=O)NCF: -18
N#CCS(=O)(=O)NCc1ccccc1 + nitric acid, O[N+](=O)[O-] ⇌ N#CCS(=O)(=O)NCc1cccc([N+](=O)[O-])c1 + water, O: -118
N#CCS(=O)(=O)NCc1ccccc1 + methane, C ⇌ acetonitrile, CC#N + CS(=O)(=O)NCc1ccccc1: -11
N#CCS(=O)(=O)NCc1ccccc1 + water, O ⇌ NC(=O)CS(=O)(=O)NCc1ccccc1: -90
N#CCS(=O)(=O)NCc1ccccc1 + nitric acid, O[N+](=O)[O-] ⇌ N#CCS(=O)(=O)NCc1ccc([N+](=O)[O-])cc1 + water, O: -119
N#CCS(=O)(=O)NCc1ccccc1 + chlorine, ClCl ⇌ N#CC(Cl)S(=O)(=O)NCc1ccccc1 + hydrogen chloride, Cl: -79
N#CCS(=O)(=O)NCc1ccccc1 + chlorine, ClCl ⇌ N#CCS(=O)(=O)NCc1cccc(Cl)c1 + hydrogen chloride, Cl: -117
N#CCS(=O)(=O)NCc1ccccc1 + methane, C ⇌ CNS(=O)(=O)CC#N + toluene, Cc1ccccc1: 24
N#CCS(=O)(=O)NCc1ccccc1 + chlorine, ClCl ⇌ N#CCS(=O)(=O)NCc1ccc(Cl)cc1 + hydrogen chloride, Cl: -118
NC(=O)CNS(=O)(=O)CBr + methane, C ⇌ CCNS(=O)(=O)CBr + formamide, NC=O: 33
NC(=O)CNS(=O)(=O)CBr + ammonia, N ⇌ NCS(=O)(=O)NCC(N)=O + hydrogen bromide, Br: -5
NC(=O)CNS(=O)(=O)CBr + chlorine, ClCl ⇌ NC(=O)CNS(=O)(=O)C(Cl)Br + hydrogen chloride, Cl: -91
NC(=O)CNS(=O)(=O)CBr + hydrogen chloride, Cl ⇌ NC(=O)CNS(=O)(=O)CCl + hydrogen bromide, Br: 9
NC(=O)CNS(=O)(=O)CBr + chlorine, ClCl ⇌ NC(=O)C(Cl)NS(=O)(=O)CBr + hydrogen chloride, Cl: -115
NC(=O)CNS(=O)(=O)CBr + water, O ⇌ ammonia, N + O=C(O)CNS(=O)(=O)CBr: 10
NC(=O)CNS(=O)(=O)CBr + methane, C ⇌ acetamide, CC(N)=O + CNS(=O)(=O)CBr: 17
NC(=O)CNS(=O)(=O)CC(F)(F)F + water, O ⇌ ammonia, N + O=C(O)CNS(=O)(=O)CC(F)(F)F: 9
NC(=O)CNS(=O)(=O)CC(F)(F)F + chlorine, ClCl ⇌ NC(=O)CNS(=O)(=O)C(Cl)C(F)(F)F + hydrogen chloride, Cl: -81
NC(=O)CNS(=O)(=O)CC(F)(F)F + methane, C ⇌ CC(F)(F)F + CS(=O)(=O)NCC(N)=O: -22
NC(=O)CNS(=O)(=O)CC(F)(F)F + methane, C ⇌ acetamide, CC(N)=O + CNS(=O)(=O)CC(F)(F)F: 22
NC(=O)CNS(=O)(=O)CC(F)(F)F + chlorine, ClCl ⇌ NC(=O)C(Cl)NS(=O)(=O)CC(F)(F)F + hydrogen chloride, Cl: -114